Computed tautomeric equilibria (isolated molecules, 298.15 K, from a machine-learned potential, ±2 kJ/mol):

tautomer A: tautomer B | ΔH (A to B) (kJ/mol) | ΔG (A to B) (kJ/mol) | B at equilibrium (%)
CC(=O)CC(=O)CC(O)c1cccs1: CC(=O)C=C(O)CC(O)c1cccs1 | -14.1 | -12.1 | >99
CC(=O)CC(=O)CC(O)c1cccs1: CC(O)=CC(O)=CC(O)c1cccs1 | 48.0 | 51.8 | <1
CC(=O)CC(=O)CC(O)c1cccs1: C=C(O)CC(=O)CC(O)c1cccs1 | 44.3 | 47.5 | <1
CC(=O)CC(=O)CC(O)c1cccs1: C=C(O)C=C(O)CC(O)c1cccs1 | 63.5 | 69.2 | <1
CC(=O)CC(O)C(C)=O: C=C(O)C(O)C=C(C)O | 92.8 | 95.6 | <1
CC(=O)CC(O)C(C)=O: C=C(O)CC(O)C(=C)O | 104.8 | 108.7 | <1
CC(=O)CC(O)C(C)=O: C=C(O)C=C(O)C(C)O | 80.2 | 82.7 | <1
CC(=O)CC(O)C(C)=O: C=C(O)CC(=O)C(C)O | 54.0 | 56.6 | <1